Computed conformers (gas phase, atoms numbered as in the SMILES, hydrogens last, from a machine-learned potential, ±0.1 kcal/mol)

CSc1n[nH]c([C@@H](Br)Nc2cnc(S(C)(=O)=O)c(N(C)C)c2)n1:

conformer: shape, ΔE (kcal/mol)
- 1: C1-S2-C3-N4 -2°; N5-C6-C7-Br8 57°; C6-C7-N9-C10 174°; C7-N9-C10-C11 177°; N12-C13-S14-C15 -26°, 0.00
- 2: C1-S2-C3-N4 -175°; N5-C6-C7-Br8 70°; C6-C7-N9-C10 176°; C7-N9-C10-C11 174°; N12-C13-S14-C15 3°, 2.19
- 3: C1-S2-C3-N4 -2°; N5-C6-C7-Br8 63°; C6-C7-N9-C10 176°; C7-N9-C10-C11 -10°; N12-C13-S14-C15 -118°, 3.40
- 4: C1-S2-C3-N4 -180°; N5-C6-C7-Br8 65°; C6-C7-N9-C10 175°; C7-N9-C10-C11 175°; N12-C13-S14-C15 118°, 3.81
- 5: C1-S2-C3-N4 -2°; N5-C6-C7-Br8 -141°; C6-C7-N9-C10 164°; C7-N9-C10-C11 -47°; N12-C13-S14-C15 27°, 5.47

C=C[C@@]1(NC(=O)N[C@@H]2CCCN2)[C@@H](N(C)C)CCC[C@H]1NN:

- 1: C1-C2-C3-N4 25°; C2-C3-N4-C5 170°; C3-N4-C5-O6 27°; N4-C5-N7-C8 24°; C5-N7-C8-C9 176°; C2 on C3 axial; N4 on C3 equatorial; N14 on C13 equatorial; N21 on C20 equatorial; hydrogen bond N12-H···N14 2.16 Å, 0.00
- 2: C1-C2-C3-N4 113°; C2-C3-N4-C5 171°; C3-N4-C5-O6 10°; N4-C5-N7-C8 -23°; C5-N7-C8-C9 -167°; C2 on C3 axial; N4 on C3 equatorial; N14 on C13 equatorial; N21 on C20 equatorial; hydrogen bond N4-H···N12 2.09 Å, 2.31
- 3: C1-C2-C3-N4 -5°; C2-C3-N4-C5 -61°; C3-N4-C5-O6 -19°; N4-C5-N7-C8 164°; C5-N7-C8-C9 -78°; C2 on C3 axial; N4 on C3 equatorial; N14 on C13 equatorial; N21 on C20 equatorial; hydrogen bond N4-H···N14 2.05 Å; hydrogen bond N21-H···O6 1.84 Å, 2.89
- 4: C1-C2-C3-N4 29°; C2-C3-N4-C5 175°; C3-N4-C5-O6 11°; N4-C5-N7-C8 -170°; C5-N7-C8-C9 173°; C2 on C3 axial; N4 on C3 equatorial; N14 on C13 equatorial; N21 on C20 equatorial, 6.94
- 5: C1-C2-C3-N4 -161°; C2-C3-N4-C5 179°; C3-N4-C5-O6 14°; N4-C5-N7-C8 -169°; C5-N7-C8-C9 -176°; C2 on C3 axial; N4 on C3 equatorial; N14 on C13 equatorial; N21 on C20 equatorial, 8.00

C=C[C@@]1(NC(=O)N[C@@H]2CCCN2)[C@H](NN)CCC[C@H]1N(C)C:

- 1: C1-C2-C3-N4 -13°; C2-C3-N4-C5 88°; C3-N4-C5-O6 -10°; N4-C5-N7-C8 -172°; C5-N7-C8-C9 -68°; C2 on C3 axial; N4 on C3 equatorial; N14 on C13 axial; N20 on C19 equatorial; hydrogen bond N4-H···N20 2.18 Å, 0.00
- 2: C1-C2-C3-N4 -126°; C2-C3-N4-C5 -52°; C3-N4-C5-O6 -15°; N4-C5-N7-C8 168°; C5-N7-C8-C9 -75°; C2 on C3 equatorial; N4 on C3 axial; N14 on C13 equatorial; N20 on C19 axial, 1.17
- 3: C1-C2-C3-N4 10°; C2-C3-N4-C5 61°; C3-N4-C5-O6 17°; N4-C5-N7-C8 -164°; C5-N7-C8-C9 -176°; hydrogen bond N4-H···N20 2.07 Å, 1.49
- 4: C1-C2-C3-N4 -1°; C2-C3-N4-C5 71°; C3-N4-C5-O6 11°; N4-C5-N7-C8 -166°; C5-N7-C8-C9 -176°; C2 on C3 equatorial; N4 on C3 axial; N14 on C13 equatorial; N20 on C19 axial; hydrogen bond N14-H···O6 1.92 Å, 2.30
- 5: C1-C2-C3-N4 124°; C2-C3-N4-C5 -35°; C3-N4-C5-O6 158°; N4-C5-N7-C8 -176°; C5-N7-C8-C9 59°; C2 on C3 axial; N4 on C3 equatorial; N14 on C13 axial; N20 on C19 equatorial; hydrogen bond N7-H···N20 2.12 Å; hydrogen bond N12-H···O6 2.28 Å, 3.02

COC(=O)C1NCCCCN1:

- 1: C1-O2-C3-O4 1°; O2-C3-C5-N6 171°, 0.00
- 2: C1-O2-C3-O4 0°; O2-C3-C5-N6 -24°, 0.82
- 3: C1-O2-C3-O4 -1°; O2-C3-C5-N6 -50°, 1.00
- 4: C1-O2-C3-O4 1°; O2-C3-C5-N6 77°, 1.39

N#CC/C=N\C(=O)CC(=O)O:

- 1: C2-C3-C4-N5 156°; C4-N5-C6-O7 62°; N5-C6-C8-C9 75°; C6-C8-C9-O10 9°; C8-C9-O11-H17 -178°, 0.00
- 2: C2-C3-C4-N5 -147°; C4-N5-C6-O7 67°; N5-C6-C8-C9 71°; C6-C8-C9-O10 5°; C8-C9-O11-H17 -178°, 0.07
- 3: C2-C3-C4-N5 138°; C4-N5-C6-O7 66°; N5-C6-C8-C9 73°; C6-C8-C9-O10 11°; C8-C9-O11-H17 -178°, 0.08
- 4: C2-C3-C4-N5 119°; C4-N5-C6-O7 68°; N5-C6-C8-C9 55°; C6-C8-C9-O10 -139°; C8-C9-O11-H17 -179°, 0.90

CP(C)CC[C@@H](Br)CN:

- 1: C1-P2-C4-C5 76°; P2-C4-C5-C6 177°; C4-C5-C6-Br7 65°; C5-C6-C8-N9 177°; C6-C8-N9-H23 59°, 0.00
- 2: C1-P2-C4-C5 -73°; P2-C4-C5-C6 -172°; C4-C5-C6-Br7 178°; C5-C6-C8-N9 -52°; C6-C8-N9-H23 177°, 0.32
- 3: C1-P2-C4-C5 -178°; P2-C4-C5-C6 66°; C4-C5-C6-Br7 66°; C5-C6-C8-N9 -56°; C6-C8-N9-H23 -68°, 0.39
- 4: C1-P2-C4-C5 178°; P2-C4-C5-C6 178°; C4-C5-C6-Br7 67°; C5-C6-C8-N9 -59°; C6-C8-N9-H23 -58°, 0.39
- 5: C1-P2-C4-C5 176°; P2-C4-C5-C6 -179°; C4-C5-C6-Br7 177°; C5-C6-C8-N9 -55°; C6-C8-N9-H23 -58°, 0.70